# Computed conformers (gas phase, atoms numbered as in the SMILES, hydrogens last, machine-learned potential, ±0.004 eV)

## C=CC/C(O)=C/C

conformer	shape	energy above the lowest (eV)
1	C1-C2-C3-C4 -109°; C2-C3-C4-O5 56°; C3-C4-O5-H13 -19°	0.000
2	C1-C2-C3-C4 15°; C2-C3-C4-O5 62°; C3-C4-O5-H13 -21°	0.041
3	C1-C2-C3-C4 123°; C2-C3-C4-O5 64°; C3-C4-O5-H13 -177°	0.046
4	C1-C2-C3-C4 -119°; C2-C3-C4-O5 68°; C3-C4-O5-H13 -177°	0.058
5	C1-C2-C3-C4 7°; C2-C3-C4-O5 73°; C3-C4-O5-H13 -179°	0.075

## C=CC/C(O)=C\C

conformer	shape	energy above the lowest (eV)
1	C1-C2-C3-C4 109°; C2-C3-C4-O5 -56°; C3-C4-O5-H13 23°	0.000
2	C1-C2-C3-C4 126°; C2-C3-C4-O5 77°; C3-C4-O5-H13 -175°	0.007
3	C1-C2-C3-C4 -8°; C2-C3-C4-O5 -87°; C3-C4-O5-H13 176°	0.017
4	C1-C2-C3-C4 -115°; C2-C3-C4-O5 79°; C3-C4-O5-H13 -175°	0.023
5	C1-C2-C3-C4 15°; C2-C3-C4-O5 64°; C3-C4-O5-H13 -26°	0.033

## N[C@@H](C(=O)NCc1cccs1)c1ccccc1

conformer	shape	energy above the lowest (eV)
1	H18-N1-C2-C3 -168°; N1-C2-C3-O4 -158°; C2-C3-N5-C6 -177°; C3-N5-C6-C7 81°; N5-C6-C7-C8 -84°	0.000
2	H18-N1-C2-C3 72°; N1-C2-C3-O4 -157°; C2-C3-N5-C6 177°; C3-N5-C6-C7 130°; N5-C6-C7-C8 126°	0.006
3	H18-N1-C2-C3 72°; N1-C2-C3-O4 -159°; C2-C3-N5-C6 175°; C3-N5-C6-C7 166°; N5-C6-C7-C8 -104°	0.038
4	H18-N1-C2-C3 -87°; N1-C2-C3-O4 170°; C2-C3-N5-C6 176°; C3-N5-C6-C7 -81°; N5-C6-C7-C8 82°; hydrogen bond N5-H···N1 2.13 Å	0.044
5	H18-N1-C2-C3 -89°; N1-C2-C3-O4 176°; C2-C3-N5-C6 -170°; C3-N5-C6-C7 81°; N5-C6-C7-C8 -85°	0.057

## CC(=O)CCSSCC(C)C

conformer	shape	energy above the lowest (eV)
1	C1-C2-C4-C5 155°; C2-C4-C5-S6 -87°; C4-C5-S6-S7 45°; C5-S6-S7-C8 79°; S6-S7-C8-C9 -175°	0.000
2	C1-C2-C4-C5 49°; C2-C4-C5-S6 55°; C4-C5-S6-S7 65°; C5-S6-S7-C8 -93°; S6-S7-C8-C9 -60°	0.012
3	C1-C2-C4-C5 -180°; C2-C4-C5-S6 179°; C4-C5-S6-S7 -65°; C5-S6-S7-C8 -85°; S6-S7-C8-C9 -66°	0.030
4	C1-C2-C4-C5 157°; C2-C4-C5-S6 -71°; C4-C5-S6-S7 -65°; C5-S6-S7-C8 -93°; S6-S7-C8-C9 65°	0.034
5	C1-C2-C4-C5 -179°; C2-C4-C5-S6 -178°; C4-C5-S6-S7 67°; C5-S6-S7-C8 86°; S6-S7-C8-C9 179°	0.073

## O=C(N[C@@H]1C[C@@H]2CCC[C@@H]2N1)c1ccnnc1

conformer	shape	energy above the lowest (eV)
1	O1-C2-N3-C4 -2°; C2-N3-C4-C5 -94°; O1-C2-C12-C13 -10°	0.000
2	O1-C2-N3-C4 -5°; C2-N3-C4-C5 -82°; O1-C2-C12-C13 -156°	0.022
3	O1-C2-N3-C4 -2°; C2-N3-C4-C5 -94°; O1-C2-C12-C13 -8°	0.077
4	O1-C2-N3-C4 -5°; C2-N3-C4-C5 -82°; O1-C2-C12-C13 -155°	0.099
5	O1-C2-N3-C4 -2°; C2-N3-C4-C5 65°; O1-C2-C12-C13 20°; hydrogen bond N11-H···O1 2.24 Å	0.149

## O=C(N[C@@H]1C[C@H]2CCC[C@H]2N1)c1ccnnc1

conformer	shape	energy above the lowest (eV)
1	O1-C2-N3-C4 2°; C2-N3-C4-C5 175°; O1-C2-C12-C13 158°	0.000
2	O1-C2-N3-C4 -1°; C2-N3-C4-C5 -96°; O1-C2-C12-C13 -8°	0.061
3	O1-C2-N3-C4 -1°; C2-N3-C4-C5 -88°; O1-C2-C12-C13 164°	0.079
4	O1-C2-N3-C4 4°; C2-N3-C4-C5 -80°; O1-C2-C12-C13 159°	0.084
5	O1-C2-N3-C4 -3°; C2-N3-C4-C5 -90°; O1-C2-C12-C13 167°	0.093